# Bond dissociation enthalpies of NCC1CC(F)OC1=O (computed, gas phase, 298.15 K, ±2 kJ/mol)

bond: radicals formed, bond dissociation enthalpy (kJ/mol)
C-C: [CH2]N + O=C1[CH]CC(F)O1, 336
C-N: [NH2] + [CH2]C1CC(F)OC1=O, 370
C-H: N[CH]C1CC(F)OC1=O + [H], 386
C-H: NC[C]1CC(F)OC1=O + [H], 395
N-H: [NH]CC1CC(F)OC1=O + [H], 423
C-H: NCC1[CH]C(F)OC1=O + [H], 429
C-H: NCC1C[C](F)OC1=O + [H], 430
C-F: NCC1C[CH]OC1=O + [F], 495